Distorted molecules: calculated forces (hartree/bohr, ±0.00018) and positions (bohr); atoms in the order of the SMILES, hydrogens last

**NC[C@H]1CC[C@H](B(O)O)C1=O**

Energy above the relaxed shape: 0.0103 hartree

atom Fx Fy Fz x y z
N1 -0.0239 -0.0021 -0.0055 6.012 0.108 -1.277
C2 -0.0212 0.0185 0.0119 3.996 -1.755 -1.716
C3 0.0115 -0.0298 0.0035 1.358 -0.393 -1.588
C4 0.0274 -0.0084 -0.0024 -0.950 -1.988 -2.468
C5 -0.0014 0.0119 0.0048 -3.170 -0.698 -1.261
C6 -0.0062 0.0388 -0.0127 -2.195 0.022 1.363
B7 0.0044 -0.0168 0.0044 -3.477 2.364 2.809
O8 0.0086 -0.0158 -0.0158 -5.943 2.889 2.349
O9 -0.0241 0.0143 -0.0004 -2.143 3.583 4.611
C10 0.0372 0.0131 0.0062 0.585 0.367 1.075
O11 -0.0278 -0.0117 -0.0201 2.096 1.147 2.702
H12 0.0212 -0.0046 0.0022 7.627 -0.827 -1.370
H13 0.0021 -0.0002 0.0029 5.797 0.839 0.471
H14 0.0025 0.0023 -0.0074 3.942 -3.296 -0.301
H15 -0.0015 -0.0038 0.0006 4.252 -2.513 -3.609
H16 -0.0018 0.0111 -0.0061 1.533 1.300 -2.700
H17 -0.0023 0.0127 -0.0069 -0.727 -3.945 -1.701
H18 -0.0027 -0.0031 0.0014 -1.010 -2.067 -4.525
H19 -0.0090 -0.0040 -0.0004 -4.814 -1.879 -1.150
H20 -0.0004 -0.0028 -0.0008 -3.672 1.023 -2.290
H21 -0.0070 -0.0304 0.0263 -2.328 -1.536 2.561
H22 -0.0076 0.0184 0.0138 -6.563 4.246 3.303
H23 0.0221 -0.0077 0.0005 -0.433 3.066 4.628

Bond to hydrogen, length, relaxed length, force on H away from its neighbour:
N1–H12 1.868 1.909 0.0205
N1–H13 1.907 1.914 0.0023
C2–H14 2.093 2.076 -0.0068
C2–H15 2.055 2.060 0.0007
C3–H16 2.033 2.073 0.0124
C4–H17 2.114 2.068 -0.0145
C4–H18 2.059 2.055 -0.0012
C5–H19 2.027 2.054 0.0096
C5–H20 2.067 2.061 -0.0018
C6–H21 1.970 2.078 0.0405
O8–H22 1.771 1.815 0.0242
O9–H23 1.787 1.828 0.0234

**CC(=O)c1ncccc1C(C)(C)C**

Energy above the relaxed shape: 0.0184 hartree

atom Fx Fy Fz x y z
C1 0.0146 -0.0061 -0.0205 -3.847 -4.764 -0.831
C2 -0.0137 -0.0095 0.0340 -1.326 -3.512 -1.439
O3 0.0134 0.0005 -0.0311 -0.339 -3.688 -3.452
C4 -0.0092 -0.0385 0.0077 0.046 -2.251 0.767
N5 -0.0199 -0.0030 -0.0343 0.452 -3.981 2.651
C6 0.0051 -0.0030 0.0169 1.771 -3.346 4.622
C7 0.0070 -0.0040 0.0061 2.691 -0.930 4.922
C8 0.0192 0.0454 0.0037 2.207 0.783 3.053
C9 0.0038 0.0066 0.0144 0.882 0.194 0.850
C10 -0.0296 0.0158 0.0009 0.394 2.139 -1.142
C11 0.0224 0.0534 0.0144 -2.445 2.018 -2.063
C12 -0.0270 0.0050 -0.0012 0.832 4.840 -0.125
C13 0.0429 0.0519 -0.0208 2.086 1.726 -3.343
H14 -0.0153 0.0129 0.0079 -5.094 -3.334 -0.186
H15 0.0068 0.0061 0.0100 -4.632 -5.698 -2.529
H16 0.0002 -0.0039 0.0046 -3.556 -6.104 0.677
H17 -0.0008 0.0006 -0.0036 2.075 -4.772 6.073
H18 0.0010 0.0065 0.0026 3.805 -0.511 6.567
H19 -0.0105 -0.0245 -0.0042 2.970 2.750 3.320
H20 -0.0023 -0.0103 -0.0016 -3.662 2.417 -0.441
H21 -0.0101 -0.0209 -0.0108 -2.852 0.346 -3.042
H22 0.0043 -0.0188 0.0060 -2.760 3.695 -3.331
H23 0.0056 -0.0091 0.0140 0.217 6.183 -1.637
H24 0.0061 0.0022 0.0022 2.801 5.187 0.268
H25 0.0131 -0.0029 -0.0192 -0.330 5.212 1.629
H26 0.0004 -0.0147 0.0156 1.774 3.254 -4.811
H27 -0.0047 -0.0319 -0.0116 1.845 0.005 -4.263
H28 -0.0230 -0.0056 -0.0023 4.156 1.948 -2.824

Bond to hydrogen, length, relaxed length, force on H away from its neighbour:
C1–H14 2.004 2.062 0.0213
C1–H15 2.091 2.052 -0.0134
C1–H16 2.038 2.055 0.0060
C6–H17 2.057 2.046 -0.0031
C7–H18 2.030 2.041 0.0040
C8–H19 2.127 2.037 -0.0270
C11–H20 2.067 2.062 -0.0019
C11–H21 1.980 2.051 0.0251
C11–H22 2.126 2.062 -0.0190
C12–H23 2.114 2.059 -0.0174
C12–H24 2.038 2.059 0.0067
C12–H25 2.137 2.059 -0.0234
C13–H26 2.142 2.063 -0.0212
C13–H27 1.966 2.053 0.0339
C13–H28 2.146 2.061 -0.0233

**Clc1cc(Oc2ccccc2)no1**

Energy above the relaxed shape: 0.0188 hartree

atom Fx Fy Fz x y z
Cl1 -0.0009 -0.0006 0.0022 8.013 -0.016 -6.623
C2 -0.0138 0.0049 0.0017 5.644 -0.075 -4.475
C3 -0.0167 0.0254 -0.0235 5.368 -1.316 -2.236
C4 -0.0144 0.0255 -0.0285 2.943 -0.520 -1.417
O5 -0.0338 0.0093 -0.0040 1.958 -1.243 0.785
C6 0.0760 -0.0072 0.0209 -0.693 -0.462 1.285
C7 0.0147 -0.0104 -0.0292 -0.870 0.788 3.617
C8 -0.0245 -0.0059 -0.0116 -3.238 1.495 4.275
C9 -0.0270 -0.0081 -0.0117 -5.309 0.909 2.749
C10 -0.0061 0.0078 0.0120 -4.979 -0.439 0.464
C11 -0.0203 0.0252 0.0296 -2.567 -1.184 -0.300
N12 0.0171 -0.0282 0.0316 1.816 1.088 -3.099
O13 0.0130 -0.0115 0.0064 3.591 1.345 -5.051
H14 0.0179 -0.0182 0.0137 6.670 -2.468 -1.333
H15 -0.0059 -0.0039 -0.0047 0.814 1.251 4.706
H16 -0.0072 0.0175 0.0293 -3.514 2.466 5.954
H17 0.0283 -0.0053 -0.0080 -7.289 1.435 3.351
H18 -0.0011 0.0018 0.0037 -6.567 -0.897 -0.743
H19 0.0046 -0.0182 -0.0298 -2.166 -2.012 -2.022

Bond to hydrogen, length, relaxed length, force on H away from its neighbour:
C3–H14 1.959 2.025 0.0289
C7–H15 2.058 2.041 -0.0082
C8–H16 1.959 2.042 0.0348
C9–H17 2.135 2.042 -0.0298
C10–H18 2.047 2.042 -0.0017
C11–H19 1.952 2.039 0.0349